**Computed electron affinities of radicals (gas phase, 298.15 K, from a machine-learned potential, ±0.4 kcal/mol)**

| radical | anion | electron affinity (kcal/mol) |
| --- | --- | --- |
| [N-]=[N+]=C[CH]C(=O)O | [N-]=[N+]=C[CH-]C(=O)O | 34.8 |
| [N-]=[N+]=CCC[O] | [N-]=[N+]=CCC[O-] | 51.7 |
| [N-]=[N+]=CC[NH] | [N-]=[N+]=CC[NH-] | 28.6 |
| [N-]=[N+]=CC[O] | [N-]=[N+]=CC[O-] | 50.9 |
| [C]#CC=[O+][O-] | [C-]#CC=[O+][O-] | 84.8 |